# Proton affinities (computed, gas phase, 298.15 K, from a machine-learned potential, ±0.5 kcal/mol)

## CC(=O)NCO[SiH2]c1ccco1

ion formed	atom	proton affinity (kcal/mol)
CC(=[OH+])NCO[SiH2]c1ccco1	O	219.3

## C#Cc1cccc2cc(C(=O)OC)[nH]c12

ion formed	atom	proton affinity (kcal/mol)
C#Cc1cccc2cc(C(=[OH+])OC)[nH]c12	O	204.6
C#Cc1cccc2cc(C(=O)[OH+]C)[nH]c12	O	182.0

## CC(C)(C)C1CCC(CO)CC1

ion formed	atom	proton affinity (kcal/mol)
CC(C)(C)C1CCC(C[OH2+])CC1	O	192.1